Computed electron affinities of radicals (gas phase, 298.15 K, from a machine-learned potential, ±1.9 kJ/mol)

radical	anion	electron affinity (kJ/mol)
O=C(O)C(=O)[C]1CC1	O=C(O)C(=O)[C-]1CC1	200.2
[O]C(=O)C(=O)C1CC1	O=C([O-])C(=O)C1CC1	377.4